Molecules relaxed and distorted: calculated positions (Å); atoms in the order of the SMILES, hydrogens last

# CC(=O)O[C@H](COC(F)(F)F)c1ccc(C)cc1

2.082 eV higher:
atom x y z
C1 -0.217 -3.931 -0.260
C2 -0.834 -2.600 0.027
O3 -1.759 -2.326 0.714
O4 -0.347 -1.690 -0.859
C5 -0.814 -0.361 -0.720
C6 -0.549 0.362 -2.002
O7 -1.408 -0.190 -3.016
C8 -1.138 0.179 -4.177
F9 -1.282 1.453 -4.405
F10 -2.056 -0.526 -5.121
F11 0.056 -0.087 -4.608
C12 -0.160 0.303 0.427
C13 1.259 0.318 0.511
C14 1.878 0.934 1.600
C15 1.142 1.792 2.489
C16 1.908 2.447 3.616
C17 -0.185 1.793 2.370
C18 -0.834 1.193 1.424
H19 0.819 -3.846 -0.011
H20 -0.759 -4.633 0.306
H21 -0.237 -4.257 -1.214
H22 -1.906 -0.303 -0.562
H23 -0.887 1.465 -1.950
H24 0.468 0.233 -2.352
H25 1.848 -0.167 -0.186
H26 2.958 0.949 1.622
H27 2.195 1.726 4.327
H28 1.209 3.136 4.159
H29 2.713 3.023 3.239
H30 -0.795 2.333 3.148
H31 -1.912 1.121 1.339

Relaxed:
atom x y z
C1 -0.264 -3.921 -0.269
C2 -0.878 -2.576 -0.033
O3 -1.726 -2.319 0.780
O4 -0.343 -1.655 -0.866
C5 -0.839 -0.318 -0.699
C6 -0.580 0.387 -2.008
O7 -1.414 -0.232 -2.997
C8 -1.188 0.163 -4.253
F9 -1.339 1.485 -4.412
F10 -2.046 -0.452 -5.046
F11 0.050 -0.128 -4.670
C12 -0.140 0.385 0.433
C13 1.249 0.341 0.543
C14 1.892 1.013 1.573
C15 1.166 1.746 2.516
C16 1.871 2.451 3.640
C17 -0.220 1.785 2.396
C18 -0.870 1.108 1.369
H19 0.788 -3.888 0.010
H20 -0.781 -4.663 0.327
H21 -0.319 -4.173 -1.326
H22 -1.910 -0.361 -0.509
H23 -0.841 1.440 -1.914
H24 0.468 0.289 -2.290
H25 1.827 -0.231 -0.170
H26 2.970 0.969 1.651
H27 2.256 1.733 4.365
H28 1.197 3.126 4.163
H29 2.716 3.030 3.270
H30 -0.801 2.341 3.120
H31 -1.949 1.129 1.305

# C=C[C@H](OC/C=C\C(F)F)C(C)=O

Relaxed:
atom x y z
C1 -0.571 -2.504 0.426
C2 -1.596 -1.796 -0.044
C3 -1.505 -0.342 -0.427
O4 -0.179 0.138 -0.460
C5 0.473 -0.160 -1.676
C6 1.879 0.338 -1.691
C7 2.608 0.890 -0.721
C8 2.202 1.141 0.692
F9 1.873 2.456 0.856
F10 3.281 0.914 1.496
C11 -2.302 0.459 0.605
C12 -1.534 1.120 1.710
O13 -3.508 0.489 0.514
H14 0.412 -2.064 0.531
H15 -0.697 -3.536 0.715
H16 -2.582 -2.234 -0.136
H17 -1.995 -0.182 -1.393
H18 0.472 -1.240 -1.859
H19 -0.069 0.308 -2.507
H20 2.351 0.231 -2.662
H21 3.618 1.212 -0.944
H22 1.377 0.540 1.048
H23 -0.895 0.385 2.201
H24 -0.881 1.890 1.302
H25 -2.230 1.550 2.424

4.622 eV higher:
atom x y z
C1 -0.433 -2.483 0.377
C2 -1.510 -1.902 -0.213
C3 -1.472 -0.247 -0.553
O4 -0.095 0.006 -0.488
C5 0.466 -0.032 -1.688
C6 1.879 0.301 -1.733
C7 2.611 0.837 -0.758
C8 2.188 1.088 0.654
F9 1.801 2.582 0.874
F10 3.315 0.978 1.533
C11 -2.219 0.387 0.538
C12 -1.462 1.138 1.811
O13 -3.513 0.488 0.490
H14 0.452 -2.072 0.562
H15 -0.594 -3.520 0.617
H16 -2.581 -2.262 -0.049
H17 -1.957 -0.180 -1.354
H18 0.399 -1.284 -1.818
H19 -0.106 0.196 -2.499
H20 2.314 0.079 -2.716
H21 3.549 1.317 -0.959
H22 1.419 0.424 0.984
H23 -0.908 0.408 2.052
H24 -0.941 1.868 1.307
H25 -2.281 1.591 2.399

# CP(C)[C@H](O)CC(=O)C[C@@H]1CO1

Relaxed:
atom x y z
C1 -3.908 -1.359 -0.102
P2 -2.229 -1.849 -0.647
C3 -2.216 -1.067 -2.309
C4 -1.246 -0.594 0.300
O5 -1.737 0.719 0.075
C6 0.229 -0.689 -0.057
C7 1.096 0.239 0.763
O8 0.626 0.999 1.586
C9 2.581 0.184 0.496
C10 3.363 1.161 1.320
C11 3.676 2.490 0.811
O12 4.670 1.460 0.826
H13 -4.643 -1.916 -0.683
H14 -4.071 -0.290 -0.231
H15 -4.042 -1.619 0.947
H16 -2.942 -1.585 -2.935
H17 -2.470 -0.010 -2.255
H18 -1.239 -1.184 -2.775
H19 -1.365 -0.861 1.358
H20 -1.275 1.281 0.708
H21 0.596 -1.712 0.074
H22 0.380 -0.439 -1.112
H23 2.754 0.375 -0.566
H24 2.927 -0.837 0.679
H25 3.313 1.028 2.394
H26 3.326 2.772 -0.174
H27 3.848 3.301 1.505

4.697 eV higher:
atom x y z
C1 -3.856 -1.340 -0.034
P2 -2.181 -1.755 -0.717
C3 -2.315 -1.086 -2.336
C4 -1.244 -0.586 0.326
O5 -1.719 0.710 0.011
C6 0.275 -0.664 -0.088
C7 1.033 0.248 0.824
O8 0.688 0.867 1.572
C9 2.548 0.228 0.427
C10 3.283 1.145 1.278
C11 3.732 2.523 0.682
O12 4.604 1.439 0.730
H13 -4.580 -1.941 -0.672
H14 -4.015 -0.371 -0.312
H15 -4.149 -1.589 0.928
H16 -3.029 -1.441 -2.970
H17 -2.552 0.041 -2.209
H18 -1.292 -1.293 -2.724
H19 -1.316 -0.731 1.225
H20 -1.225 1.198 0.724
H21 0.579 -1.702 0.081
H22 0.436 -0.425 -1.114
H23 2.698 0.495 -0.633
H24 2.956 -0.820 0.755
H25 3.291 1.140 2.399
H26 3.321 2.797 -0.210
H27 3.950 3.106 1.515

# CP(C)CC(=O)OCc1ccc([N+](=O)[O-])cc1

11.200 eV higher:
atom x y z
C1 1.923 3.189 2.250
P2 1.499 3.833 0.592
C3 -0.441 3.864 0.856
C4 1.790 2.335 -0.340
C5 0.538 1.094 0.419
O6 1.048 0.347 1.265
O7 -0.449 0.968 -0.332
C8 -1.476 -0.022 0.063
C9 -1.026 -1.275 -0.487
C10 -1.421 -1.750 -1.603
C11 -1.142 -2.738 -2.216
C12 -0.689 -3.585 -1.530
N13 -0.441 -4.920 -1.863
O14 0.243 -5.757 -1.124
O15 -0.827 -5.279 -3.144
C16 -0.138 -3.452 -0.175
C17 -0.411 -2.300 0.378
H18 1.457 2.446 2.731
H19 1.814 4.196 3.113
H20 3.025 3.005 2.579
H21 -0.792 4.051 -0.216
H22 -0.786 3.013 1.615
H23 -0.651 4.858 1.527
H24 1.396 2.320 -1.305
H25 2.679 1.834 0.101
H26 -1.391 -0.031 1.145
H27 -2.232 0.498 -0.276
H28 -2.331 -0.902 -2.357
H29 -1.485 -3.035 -3.142
H30 0.290 -4.406 0.235
H31 -0.029 -2.031 1.491

Relaxed:
atom x y z
C1 1.952 3.284 2.392
P2 1.497 3.795 0.691
C3 -0.322 3.940 0.899
C4 1.621 2.164 -0.202
C5 0.719 1.110 0.347
O6 0.938 0.441 1.328
O7 -0.428 1.028 -0.363
C8 -1.387 0.070 0.124
C9 -1.104 -1.301 -0.419
C10 -1.525 -1.634 -1.707
C11 -1.263 -2.888 -2.238
C12 -0.575 -3.800 -1.453
N13 -0.295 -5.133 -2.004
O14 0.324 -5.918 -1.299
O15 -0.696 -5.375 -3.132
C16 -0.143 -3.502 -0.170
C17 -0.412 -2.241 0.343
H18 1.377 2.428 2.742
H19 1.783 4.132 3.055
H20 3.013 3.036 2.426
H21 -0.800 4.028 -0.076
H22 -0.755 3.093 1.433
H23 -0.528 4.849 1.462
H24 1.399 2.344 -1.251
H25 2.653 1.833 -0.103
H26 -1.374 0.070 1.211
H27 -2.344 0.437 -0.237
H28 -2.063 -0.905 -2.298
H29 -1.581 -3.167 -3.230
H30 0.391 -4.247 0.400
H31 -0.070 -1.973 1.332